Tautomeric equilibria (computed, gas phase, 298.15 K, ±0.3 to 0.7 kcal/mol)

tautomer A: tautomer B; ΔH (A to B) (kcal/mol); ΔG (A to B) (kcal/mol)
- CC(=O)Nc1cccc(C(=O)CC(C)(C)C)c1: CC(=O)Nc1cccc(C(O)=CC(C)(C)C)c1; 12.6; 12.1
- CC(=O)Nc1cccc(C(=O)CC(C)(C)C)c1: CC(O)=Nc1cccc(C(=O)CC(C)(C)C)c1; 9.9; 10.3
- CC(=O)Nc1cccc(C(=O)CC(C)(C)C)c1: C=C(O)Nc1cccc(C(O)=CC(C)(C)C)c1; 36.5; 36.6
- CC(=O)Nc1cccc(C(=O)CC(C)(C)C)c1: C=C(O)Nc1cccc(C(=O)CC(C)(C)C)c1; 24.7; 25.2
- COC(=O)CC[N+](C)(C)[O-]: COC(O)=CC[N+](C)(C)[O-]; 10.7; 11.4
- NCC(O)N=O: NCC(=O)NO; -25.4; -25.4
- NCC(O)N=O: NCC(O)=NO; -22.0; -22.2
- NCC(O)N=O: NC=C(O)NO; -3.4; -3.4
- NCC(O)N=O: N=CC(O)NO; -7.4; -6.7
- N#CCCC(=S)OCN: N#CCC=C(S)OCN; 13.9; 13.7
- CSc1coc(OC(C)=O)n1: C=C(O)Oc1nc(SC)co1; 22.6; 23.6
- C#CCCC=O: C#CCC=CO; 9.6; 9.9
- NC1CCCCC1C(=O)O: NC1CCCCC1=C(O)O; 21.8; 21.5
- NC1CCC(=O)C(C(=O)O)C1: NC1CC=C(O)C(=C(O)O)C1; 26.4; 25.9
- NC1CCC(=O)C(C(=O)O)C1: NC1CC=C(O)C(C(=O)O)C1; 9.9; 9.6
- NC1CCC(=O)C(C(=O)O)C1: NC1CCC(O)=C(C(=O)O)C1; -2.2; -2.1